Reaction enthalpies from bond strengths (computed, isolated molecules, 298.15 K, bond dissociation enthalpies in kcal/mol, machine-learned potential, ±0.5 kcal/mol)

CC(C)c1cc(Br)oc1N + ClCl -> Cl + CC(C)(Cl)c1cc(Br)oc1N: ΔH -33.8 kcal/mol
  broken: H-C in CC(C)c1cc(Br)oc1N 86.9, Cl-Cl in ClCl 57.8
  formed: H-Cl in Cl 103.0, C-Cl in CC(C)(Cl)c1cc(Br)oc1N 75.5

CC(C)c1cc(F)c(Cl)o1 + [H][H] -> CCc1cc(F)c(Cl)o1 + C: ΔH -11.2 kcal/mol
  broken: C-C in CC(C)c1cc(F)c(Cl)o1 73.0, H-H in [H][H] 104.1
  formed: C-H in CCc1cc(F)c(Cl)o1 83.6, C-H in C 104.7

CC(C)c1cc(N)c([N+](=O)[O-])o1 + [H][H] -> Nc1ccoc1[N+](=O)[O-] + CCC: ΔH -2.0 kcal/mol
  broken: C-C in CC(C)c1cc(N)c([N+](=O)[O-])o1 112.4, H-H in [H][H] 104.1
  formed: C-H in Nc1ccoc1[N+](=O)[O-] 120.1, C-H in CCC 98.4